## Tautomers, computed (gas phase, 298.15 K, from a machine-learned potential, ±3 kJ/mol)

tautomer A: tautomer B | ΔH (A to B) (kJ/mol) | ΔG (A to B) (kJ/mol)
C=C(O)c1ccc2cccc(CO)c2c1: CC(=O)c1ccc2cccc(CO)c2c1 | -54 | -55
C=C(O)Oc1ncc(-c2ccccc2)cn1: CC(=O)Oc1ncc(-c2ccccc2)cn1 | -89 | -94